## Conformers of O=C/C(=C/C1CC1)C1CC1 (calculated, gas phase, atoms numbered as in the SMILES, hydrogens last, from a machine-learned potential, ±0.4 kJ/mol)

| conformer | shape | energy above the lowest (kJ/mol) |
| --- | --- | --- |
| 1 | O1-C2-C3-C4 176°; C3-C4-C5-C6 -144°; C2-C3-C8-C9 -132° | 0.0 |
| 2 | O1-C2-C3-C4 -179°; C3-C4-C5-C6 -133°; C2-C3-C8-C9 -36° | 7.2 |
| 3 | O1-C2-C3-C4 -3°; C3-C4-C5-C6 -143°; C2-C3-C8-C9 -55° | 7.5 |
| 4 | O1-C2-C3-C4 7°; C3-C4-C5-C6 -142°; C2-C3-C8-C9 121° | 24.1 |